Tautomers, calculated (gas phase, 298.15 K, ±0.6 kcal/mol)

tautomer A,tautomer B,ΔH (A to B) (kcal/mol),ΔG (A to B) (kcal/mol),B at equilibrium (%)
C=C(O)OC1CCCCC1CO,CC(=O)OC1CCCCC1CO,-31.2,-30.8,>99
C=C(O)OC1CCCCC1F,CC(=O)OC1CCCCC1F,-27.0,-27.8,>99
C=C(O)OC1CCCCC1OC(C)=O,CC(=O)OC1CCCCC1OC(C)=O,-27.3,-26.9,>99
C=C(O)OC1CCCCC1OC(=C)O,CC(=O)OC1CCCCC1OC(C)=O,-54.7,-55.9,>99
C=C(O)OC1CCCCC1S(C)(=O)=O,CC(=O)OC1CCCCC1S(C)(=O)=O,-27.3,-26.9,>99
CC(=O)OC1CCCCC1=[N+]([O-])O,CC(=O)OC1CCCCC1[N+](=O)[O-],-14.0,-13.9,>99
C=C(O)OC1CCCCC1=[N+]([O-])O,CC(=O)OC1CCCCC1[N+](=O)[O-],-38.5,-39.7,>99
C=C(O)OC1CCCCC1[N+](=O)[O-],CC(=O)OC1CCCCC1[N+](=O)[O-],-26.8,-27.5,>99
C=C(O)OC1CCCCC1c1ccccc1,CC(=O)OC1CCCCC1c1ccccc1,-26.6,-27.3,>99